Computed proton affinities of acrylic acid (C=CC(=O)O) (gas phase, 298.15 K, machine-learned potential, ±0.4 kcal/mol)

ion formed,atom,proton affinity (kcal/mol)
C=CC(O)=[OH+],O,191.2